# Geometry (calculated, gas phase, Å, at the energy minimum)

39
C13H19F2N3OS
H 0.506 1.014 -0.152
H -3.569 3.660 2.512
F 3.597 -0.876 0.809
H -1.856 0.532 3.337
S 2.392 0.654 -2.112
C -3.131 3.572 0.409
C -1.983 1.163 0.884
C -2.048 1.733 -0.377
H -1.233 -0.716 -0.752
C 1.418 -0.610 -1.235
H 4.252 -0.806 -1.063
C 1.051 1.606 -2.840
H 2.123 -3.810 -0.163
C 0.680 -0.053 -0.012
H 0.429 0.972 -3.469
H -2.596 1.897 4.002
N 0.214 -2.972 -0.233
H 0.672 -0.949 -1.956
N -2.611 2.924 -0.630
H 1.282 -0.155 0.891
C 2.312 -1.829 -0.950
C -3.123 3.086 1.711
N -2.531 1.269 3.222
F 4.410 -2.609 -0.244
C 3.682 -1.468 -0.416
C -0.593 -2.162 0.668
H 2.498 -2.312 -1.912
C 1.650 -2.843 -0.005
H -1.630 1.222 -1.234
H 1.514 2.372 -3.457
H -1.604 -2.567 0.701
H -3.581 4.533 0.197
H -0.055 -3.938 -0.137
H 1.852 -2.555 1.033
O -1.423 -0.044 1.196
C -2.539 1.853 1.974
C -0.675 -0.725 0.188
H 0.443 2.095 -2.081
H -0.196 -2.159 1.693

Structure: CS[C@@H]1C[C@H](Oc2cnccc2N)CNC[C@@H]1C(F)F

39
C13H19F2N3OS
H -0.536 -0.138 -3.135
H 3.878 1.409 -1.713
C 1.087 0.543 -1.915
H -1.185 0.762 1.422
C -0.226 0.805 -2.677
H -1.160 2.368 -1.536
H 1.287 0.209 1.067
C -0.676 0.795 0.459
H 1.406 1.466 -1.423
H 1.897 -1.123 -0.794
H -2.560 0.694 -0.287
C -1.374 1.324 -1.800
H -2.277 1.320 -2.408
C -0.268 -1.385 2.408
O 0.060 -1.452 1.076
S 2.400 0.134 -3.118
C -1.900 -1.501 4.135
C 3.833 0.379 -2.061
C -0.857 -1.397 5.043
N -2.589 -1.520 1.792
F -1.213 2.042 -4.430
H 1.742 -1.237 3.106
H 4.711 0.170 -2.668
N 0.432 -1.292 4.705
H -2.244 -1.740 0.871
H -3.442 -1.990 2.038
H 0.682 1.467 -4.570
C 0.699 -1.296 3.397
C 0.946 -0.605 -0.909
F 0.421 2.987 -3.324
C -0.023 1.794 -3.812
C 0.464 -0.208 0.476
C -1.615 -1.491 2.769
H -2.921 -1.580 4.483
N -1.621 0.518 -0.613
H -0.251 1.803 0.360
H 3.825 -0.301 -1.212
H 0.239 -1.333 -1.307
H -1.070 -1.399 6.104

Structure: CS[C@@H]1C[C@H](Oc2cnccc2N)CNC[C@H]1C(F)F

44
C15H20N2O5S2
H -2.681 -0.963 -3.869
H 6.775 0.087 1.400
C -3.814 -1.990 0.267
C -3.587 -0.865 -0.737
C -2.798 -1.370 -1.978
H -4.552 -0.504 -1.098
S 0.246 -0.066 1.162
O -0.305 -0.891 -2.457
H -1.145 -1.685 -0.770
C 0.711 -0.351 -1.615
O -0.261 -1.405 1.246
C 2.778 -1.311 1.307
C 1.967 -0.196 1.376
N 2.781 0.838 1.736
O -0.236 0.950 2.050
H -4.366 -2.813 -0.186
O -3.291 -0.756 -3.156
C -1.484 0.387 -0.921
C 4.025 0.329 1.860
H 1.399 0.225 -2.229
C -1.401 -0.976 -1.565
H -2.496 1.252 -2.685
H -2.963 2.497 0.072
O 4.963 2.377 2.430
H -2.892 -2.455 -2.067
C -2.797 0.320 -0.082
H -1.467 2.430 -1.857
C -2.111 1.568 -1.724
H 2.525 1.804 1.866
C 5.165 1.195 2.238
H -4.384 -1.627 1.121
H -0.036 2.771 0.311
H -2.866 -2.375 0.646
H -4.227 1.808 -0.968
C 6.505 0.540 2.354
C -3.196 1.701 -0.634
H 1.256 -1.161 -1.123
S 0.757 2.199 -0.605
N 4.061 -0.971 1.608
C 0.005 0.555 -0.529
H 6.458 -0.269 3.081
H 7.242 1.279 2.648
H -2.745 0.210 0.999
H 2.481 -2.319 1.077

Structure: CC(=O)c1ncc(S(=O)(=O)[C@@]2(S)CO[C@@H]3[C@H](O)[C@@H](C)[C@@H]4CC[C@]342)[nH]1

44
C15H20N2O5S2
C 2.390 -1.178 0.990
C 0.131 -0.988 0.809
H 3.929 1.680 -1.902
C -1.942 0.969 -0.297
H 0.000 -1.570 -0.105
H 3.948 1.487 0.609
H 3.917 -0.303 -0.651
S 0.472 1.441 2.010
O -0.035 2.674 -0.602
H 2.423 2.404 0.526
H -6.640 1.142 0.634
C 2.733 -2.238 -0.154
H 3.154 -1.180 1.763
C 2.960 1.537 0.154
H 1.449 -1.371 -3.343
C 0.664 0.408 0.495
N -2.608 1.627 0.695
O 1.161 -1.540 1.619
N -4.045 0.195 -0.206
O -4.519 2.478 2.488
C -6.227 1.024 1.634
H 1.433 -3.301 0.776
H 0.551 0.390 2.836
H -6.861 1.501 2.373
O 1.937 -3.391 -0.041
C 2.910 -0.147 -1.075
H 0.472 -1.648 -1.926
H 3.504 -1.895 -2.141
H 2.152 1.779 -1.889
O -0.115 0.630 -2.022
C -4.858 1.624 1.694
C -2.850 0.086 -0.846
H -0.792 -0.983 1.382
C -3.863 1.129 0.716
C 1.414 -1.906 -2.395
S -0.295 1.275 -0.760
C 2.637 -1.558 -1.569
C 2.190 0.169 0.243
H 1.411 -2.976 -2.593
H -2.239 2.325 1.322
C 3.023 1.353 -1.399
H -6.163 -0.048 1.821
H -2.686 -0.588 -1.669
H 3.779 -2.521 -0.008

Structure: CC(=O)c1ncc(S(=O)(=O)[C@@]2(S)CO[C@H]3[C@@H](O)[C@@H](C)[C@H]4CC[C@@]432)[nH]1

25
C11H10N2O2
H -0.242 1.091 1.159
C 0.790 0.356 -3.675
C -0.048 -0.055 -2.652
O -1.486 -2.005 1.463
H -1.424 -2.089 0.505
C 0.135 -1.089 3.664
H 0.509 0.164 -4.701
N 1.171 -1.502 3.962
H -0.981 -0.561 -2.855
H 0.673 -0.445 1.258
C -0.275 0.015 0.967
H 3.255 1.761 -1.833
H -1.953 -1.067 3.787
C 0.312 0.191 -1.329
H 2.638 1.331 -4.189
H 1.789 1.043 -0.006
N -3.669 0.603 1.254
C -1.396 -0.640 1.766
C 2.331 1.253 -2.069
C -2.676 0.050 1.463
O -0.576 -0.254 -0.383
H -1.203 0.516 3.584
C 1.986 1.013 -3.389
C 1.498 0.847 -1.026
C -1.158 -0.528 3.276

Structure: N#CC[C@@](O)(C#N)COc1ccccc1

29
C12H14O2S
C 0.609 -2.913 -0.022
C 0.395 1.396 3.591
H 1.709 2.894 2.782
H 0.237 1.915 4.524
O 1.064 -0.519 -0.033
S 0.199 -1.538 -2.289
C -0.538 0.029 -2.570
C 0.196 -1.547 -0.476
H -0.830 2.500 -3.743
H -0.825 -1.320 -0.157
H 2.442 -2.370 0.851
H -0.851 -0.268 4.111
H -2.317 -0.795 -3.365
H -1.591 2.546 -2.135
H -0.477 -1.473 2.005
C -1.776 2.439 -3.204
H 2.008 -4.171 0.908
C -0.218 0.174 3.355
C 1.222 1.944 2.612
C 1.750 -3.165 0.613
H -2.447 3.219 -3.544
C 1.423 1.281 1.411
H 0.048 0.902 -2.325
H -0.083 -3.710 -0.267
C 0.797 0.057 1.180
H 2.056 1.694 0.638
C -0.019 -0.508 2.155
O -2.428 1.209 -3.478
C -1.755 0.098 -3.127

Structure: C=C[C@@H](Oc1ccccc1)S/C=C/OC